Electron affinities of radicals, calculated (isolated molecules, 298.15 K, ±0.5 kcal/mol):

radical: anion; electron affinity (kcal/mol)
- [C]#CCS(=O)(=O)NCC1CC1: [C-]#CCS(=O)(=O)NCC1CC1; 88.9
- C#C[CH]S(=O)(=O)NCC1CC1: C#C[CH-]S(=O)(=O)NCC1CC1; 56.0
- C#CCS(=O)(=O)[N]CC1CC1: C#CCS(=O)(=O)[N-]CC1CC1; 73.2
- [C]#CCS(=O)(=O)NCC=O: [C-]#CCS(=O)(=O)NCC=O; 89.8
- C#C[CH]S(=O)(=O)NCC=O: C#C[CH-]S(=O)(=O)NCC=O; 59.3
- C#CCS(=O)(=O)[N]CC=O: C#CCS(=O)(=O)[N-]CC=O; 83.5
- C#CCS(=O)(=O)N[CH]C=O: C#CCS(=O)(=O)N[CH-]C=O; 56.1
- [C]#CCS(=O)(=O)NCCC: [C-]#CCS(=O)(=O)NCCC; 87.7
- C#C[CH]S(=O)(=O)NCCC: C#C[CH-]S(=O)(=O)NCCC; 54.9
- C#CCS(=O)(=O)[N]CCC: C#CCS(=O)(=O)[N-]CCC; 72.5
- [C]#CCS(=O)(=O)NCCN: [C-]#CCS(=O)(=O)NCCN; 87.5
- C#C[CH]S(=O)(=O)NCCN: C#C[CH-]S(=O)(=O)NCCN; 55.7
- C#CCS(=O)(=O)[N]CCN: C#CCS(=O)(=O)[N-]CCN; 77.4
- [C]#CCS(=O)(=O)NCCO: [C-]#CCS(=O)(=O)NCCO; 90.5
- C#C[CH]S(=O)(=O)NCCO: C#C[CH-]S(=O)(=O)NCCO; 59.5
- C#CCS(=O)(=O)[N]CCO: C#CCS(=O)(=O)[N-]CCO; 78.7
- [C]#CCS(=O)(=O)NCCl: [C-]#CCS(=O)(=O)NCCl; 88.6
- C#C[CH]S(=O)(=O)NCCl: C#C[CH-]S(=O)(=O)NCCl; 59.0